**Enthalpies of isomers, computed (isolated molecules, 298.15 K)**

C19H28ClN3O (±1.4 kJ/mol):

isomer: enthalpy above the lowest of these (kJ/mol)
C[C@H](c1ccncc1)[C@H]1N[C@H]2[C@@H](C[C@@H]3CCCCNC3)CO[C@]21Cl: 0
C[C@H](c1ccncc1)[C@@H]1N[C@H]2[C@H](C[C@H]3CCCCNC3)CO[C@]21Cl: 23
C[C@H](c1ccncc1)[C@H]1N[C@H]2[C@H](C[C@H]3CCCCNC3)CO[C@@]21Cl: 134
C[C@H](c1ccncc1)[C@@H]1N[C@H]2[C@H](C[C@@H]3CCCCNC3)CO[C@@]21Cl: 144

C4H4BrNO4 (±0.8 kJ/mol):

O=C(/C=C/[N+](=O)[O-])OCBr: 0
O=C(/C=C\[N+](=O)[O-])OCBr: 17

C7H12O3 (±0.8 kJ/mol):

COC[C@H]1C[C@@H]1C(=O)OC: 0
COC[C@H]1C[C@H]1C(=O)OC: 2

C7H8O2 (±0.8 kJ/mol):

C#C[C@H]1C[C@H](C)C(=O)O1: 0
C#C[C@H]1C[C@@H](C)C(=O)O1: 1

C12H13BrO (±3 kJ/mol):

O=C1CC[C@H](c2ccccc2)C[C@H]1Br: 0
Cc1ccc([C@H]2CC[C@@H](Br)C2=O)cc1: 8
O=C1[C@H](Cc2ccccc2)CC[C@H]1Br: 10

C8H12O4S (±1 kJ/mol):

C=CO[C@H](/C=C/[C@@H]1CO1)S(C)(=O)=O: 0
C=CO[C@H](/C=C/[C@H]1CO1)S(C)(=O)=O: 1
C=CO[C@H](/C=C\[C@H]1CO1)S(C)(=O)=O: 4
C=CO[C@H](/C=C\[C@@H]1CO1)S(C)(=O)=O: 10